**Vibrations (calculated, isolated molecules, harmonic)**

CCO[C@@H]1C[C@@H](C(F)(F)S[C@@H]2C[C@@H]2C(N)=O)CC[C@@]1(S)C(F)(F)F, C14H20F5NO2S2:

Frequencies (harmonic, cm-1): 21, 28, 60, 67, 73, 80, 86, 104, 110, 120, 127, 142, 158, 174, 182, 223, 238, 244, 248, 263, 272, 308, 313, 327, 334, 340, 347, 380, 389, 417, 435, 443, 466, 476, 513, 531, 557, 560, 568, 585, 601, 607, 645, 674, 685, 724, 748, 751, 803, 826, 832, 842, 872, 884, 913, 940, 949, 951, 980, 988, 1003, 1031, 1043, 1050, 1080, 1085, 1089, 1110, 1113, 1125, 1128, 1138, 1148, 1154, 1163, 1190, 1192, 1203, 1215, 1226, 1237, 1270, 1287, 1288, 1294, 1314, 1323, 1334, 1348, 1368, 1378, 1384, 1400, 1413, 1419, 1440, 1446, 1485, 1492, 1495, 1498, 1509, 1519, 1533, 1652, 1764, 2695, 3009, 3039, 3049, 3056, 3067, 3076, 3078, 3103, 3113, 3123, 3129, 3132, 3137, 3149, 3172, 3180, 3248, 3514, 3668
Zero-point energy: 213.9 kcal/mol
Entropy at 298.15 K (vibrations below 60 cm^-1 counted as 60): 689.4 J/(mol K)
Rotational constants (GHz): 0.315, 0.149, 0.120

CCO[C@@H]1C[C@@H](C(F)F)SC[C@H]1C=O, C9H14F2O2S:

Frequencies (harmonic, cm-1): 28, 48, 52, 67, 93, 118, 145, 161, 200, 215, 232, 258, 277, 319, 352, 411, 427, 460, 528, 542, 652, 656, 708, 744, 772, 811, 826, 877, 881, 937, 954, 988, 1008, 1051, 1065, 1094, 1113, 1136, 1150, 1170, 1180, 1184, 1190, 1208, 1262, 1286, 1299, 1311, 1327, 1338, 1371, 1384, 1400, 1408, 1410, 1423, 1425, 1444, 1470, 1491, 1494, 1508, 1534, 1780, 2921, 2999, 3007, 3033, 3038, 3050, 3059, 3065, 3066, 3100, 3120, 3123, 3131, 3136
Zero-point energy: 142.2 kcal/mol
Entropy at 298.15 K (vibrations below 60 cm^-1 counted as 60): 514.8 J/(mol K)
Rotational constants (GHz): 0.622, 0.520, 0.365

CCO[C@@H]1C[C@H](C(F)F)SC[C@@H]1C=O, C9H14F2O2S:

Frequencies (harmonic, cm-1): 38, 46, 62, 77, 85, 90, 136, 164, 168, 243, 250, 264, 273, 309, 342, 369, 414, 433, 542, 555, 606, 651, 704, 727, 764, 822, 827, 877, 908, 940, 972, 975, 1036, 1065, 1074, 1096, 1109, 1145, 1154, 1160, 1177, 1190, 1196, 1228, 1266, 1273, 1290, 1312, 1317, 1347, 1371, 1390, 1401, 1409, 1413, 1417, 1420, 1445, 1461, 1492, 1493, 1509, 1533, 1770, 2960, 2988, 2996, 3012, 3033, 3038, 3052, 3053, 3055, 3104, 3107, 3131, 3133, 3138
Zero-point energy: 142.1 kcal/mol
Entropy at 298.15 K (vibrations below 60 cm^-1 counted as 60): 518.9 J/(mol K)
Rotational constants (GHz): 0.674, 0.458, 0.315